# Bond dissociation enthalpy by substituent, computed (isolated molecules, 298.15 K, from a machine-learned potential, ±2 kJ/mol)

substituent: molecule | product | bond dissociation enthalpy (kJ/mol)
dimethylamino: CN(C)C(N)CCC(=O)O | CN(C)[CH]CCC(=O)O + [NH2] | 343.4
methylthio: CSC(N)CCC(=O)O | CS[CH]CCC(=O)O + [NH2] | 338.1
ethyl: CCC(N)CCC(=O)O | CC[CH]CCC(=O)O + [NH2] | 361.5
4-cyanophenyl: N#Cc1ccc(C(N)CCC(=O)O)cc1 | N#Cc1ccc([CH]CCC(=O)O)cc1 + [NH2] | 309.5
4-(trifluoromethyl)phenyl: NC(CCC(=O)O)c1ccc(C(F)(F)F)cc1 | [NH2] + O=C(O)CC[CH]c1ccc(C(F)(F)F)cc1 | 316.8
methyl: CC(N)CCC(=O)O | C[CH]CCC(=O)O + [NH2] | 361.0
trifluoromethoxy: NC(CCC(=O)O)OC(F)(F)F | [NH2] + O=C(O)CC[CH]OC(F)(F)F | 389.6
H: NCCCC(=O)O | [NH2] + [CH2]CCC(=O)O | 361.5